## Computed vibrations of CS(=O)(=O)c1cc(-c2ccc(N)cc2)[nH]n1, C10H11N3O2S (isolated molecules, harmonic)

Harmonic vibrations (cm^-1): 21, 38, 57, 79, 118, 160, 201, 213, 225, 302, 306, 320, 346, 390, 399, 413, 414, 473, 509, 525, 566, 580, 587, 643, 649, 696, 705, 738, 784, 827, 832, 839, 850, 954, 968, 973, 979, 982, 999, 1033, 1071, 1089, 1148, 1168, 1191, 1203, 1211, 1292, 1316, 1335, 1351, 1358, 1380, 1410, 1442, 1450, 1458, 1465, 1488, 1545, 1615, 1631, 1661, 1678, 3063, 3170, 3170, 3177, 3181, 3187, 3195, 3284, 3575, 3663, 3680
Zero-point energy: 544 kJ/mol
Entropy at 298.15 K (vibrations below 60 cm^-1 counted as 60): 505.2 J/(mol K)
Rotational constants (GHz): 1.769, 0.186, 0.176